Calculated proton affinities (isolated molecules, 298.15 K, machine-learned potential, ±2 kJ/mol):

CS(=O)CC(O)(O)c1ccccc1

| ion formed | atom | proton affinity (kJ/mol) |
| --- | --- | --- |
| CS(=[OH+])CC(O)(O)c1ccccc1 | O | 915 |

CS(=O)CC(O)(O)c1ccco1

| ion formed | atom | proton affinity (kJ/mol) |
| --- | --- | --- |
| CS(=[OH+])CC(O)(O)c1ccco1 | O | 910 |